Heats of reaction (computed, gas phase, 298.15 K, from a machine-learned potential, ±0.6 kcal/mol)

reaction	heat of reaction (kcal/mol)
C1CNC2CCSC2C1 + chlorine, ClCl -> ClC12CCSC1CCCN2 + hydrogen chloride, Cl	-35.4
C1CNC2CCSC2C1 + hydrogen peroxide, OO -> O=S1CCC2NCCCC21 + water, O	-52.5